Isomers, computed (isolated molecules, 298.15 K)

C8H14S (±0.19 kcal/mol):

{"isomer": "C=C(/C=C\\SC)C(C)C", "delta_h_relative_to_the_lowest_isomer_listed_kcal_per_mol": 1.2}
{"isomer": "C=C(/C=C/SC)C(C)C", "delta_h_relative_to_the_lowest_isomer_listed_kcal_per_mol": 0.0}

C11H20BN3O4S (±0.9 kcal/mol):

{"isomer": "O=C(CO[C@@H]1NCN[C@@H]2CC[C@@]21B(O)O)[C@@H]1CSCN1", "delta_h_relative_to_the_lowest_isomer_listed_kcal_per_mol": 1.7}
{"isomer": "C=C[C@@H]1N[C@@H](B(O)O)C[C@@]23CCN[C@H](S(N)(=O)=O)[C@@H]2[C@@H]13", "delta_h_relative_to_the_lowest_isomer_listed_kcal_per_mol": 0.0}

C13H23NO2 (±0.3 kcal/mol):

{"isomer": "C1C[C@@H]2C[C@H]3COCC[C@@H]3CN[C@@H]2CCO1", "delta_h_relative_to_the_lowest_isomer_listed_kcal_per_mol": 7.9}
{"isomer": "C1C[C@@H]2C[C@@H]3COCC[C@@H]3CN[C@@H]2CCO1", "delta_h_relative_to_the_lowest_isomer_listed_kcal_per_mol": 4.1}
{"isomer": "C1C[C@@H]2C[C@@H]3COCC[C@H]3CN[C@H]2CCO1", "delta_h_relative_to_the_lowest_isomer_listed_kcal_per_mol": 0.1}
{"isomer": "C1C[C@@H]2C[C@@H]3COCC[C@H]3CN[C@@H]2CCO1", "delta_h_relative_to_the_lowest_isomer_listed_kcal_per_mol": 0.0}

C7H10BrN5O2S2 (±0.3 kcal/mol):

{"isomer": "O=C(O)N[C@@H](Sc1cnn[nH]1)[C@]1(Br)CCNS1", "delta_h_relative_to_the_lowest_isomer_listed_kcal_per_mol": 0.9}
{"isomer": "O=C(O)N[C@@H](Sc1cnn[nH]1)[C@@]1(Br)CCNS1", "delta_h_relative_to_the_lowest_isomer_listed_kcal_per_mol": 0.0}